Reaction thermochemistry (computed, isolated molecules, 298.15 K, from a machine-learned potential, ±3 kJ/mol):

reaction: type; ΔH (kJ/mol)
CS(=O)(=O)C1CCC(C=O)C1 + ClCl ⇌ O=CC1CCC(S(=O)(=O)CCl)C1 + Cl: chlorination of a saturated carbon; -94
CS(=O)(=O)C1CCC(C=O)C1 + CO ⇌ COC(O)C1CCC(S(C)(=O)=O)C1: addition of methanol to the carbonyl group; -56
CC(CC1CC1)CS(C)(=O)=O + [H][H] ⇌ CC(C)CC(C)CS(C)(=O)=O: opening of the three-membered ring with hydrogen; -154
CC(CC1CC1)CS(C)(=O)=O + [H][H] ⇌ CCCCC(C)CS(C)(=O)=O: opening of the three-membered ring with hydrogen; -148